**Calculated enthalpies of isomers (gas phase, 298.15 K)**

C8H14N2O2 (±0.2 kcal/mol)

| isomer | relative enthalpy (kcal/mol) |
| --- | --- |
| N#C[C@]1(CO)CCC[C@H](CN)O1 | 4.7 |
| N#C[C@]1(CO)CCC[C@@H](CN)O1 | 0.0 |

C12H15NSi (±0.2 kcal/mol)

| isomer | relative enthalpy (kcal/mol) |
| --- | --- |
| C[Si](C)(C)c1cccc(/C=C\C#N)c1 | 0.1 |
| C[Si](C)(C)c1cccc(/C=C/C#N)c1 | 0.0 |

C12H18N2O4 (±0.8 kcal/mol)

| isomer | relative enthalpy (kcal/mol) |
| --- | --- |
| COC(CN(C)C)(OC)c1ccc([N+](=O)[O-])cc1 | 105.1 |
| C#CN1C[C@](O)(C(C)C)[C@]1(N)COC(=O)CC=O | 77.0 |
| CC(=O)[C@H]1C[C@H]2C[C@H](C(N)=O)C[C@@H]2[C@@H]([N+](=O)[O-])C1 | 48.9 |
| COC(=O)c1ccc(C[C@H](O)N(C)C)nc1CO | 21.7 |
| COC(=O)[C@H]1[C@H]2CC[C@H](C=O)[C@H]2NC[C@@H]1C(N)=O | 0.0 |

C9H16FN3O (±0.6 kcal/mol)

| isomer | relative enthalpy (kcal/mol) |
| --- | --- |
| CN(C)Nc1nc(F)oc1C(C)(C)C | 53.9 |
| NC(=O)[C@]1(F)CCC[C@@H]2CNCN[C@H]21 | 0.0 |

C9H12ClN3O3S (±0.3 kcal/mol)

| isomer | relative enthalpy (kcal/mol) |
| --- | --- |
| CC(C)[C@H](Cl)COC(=O)/C(=N\O)c1ncns1 | 1.0 |
| CC(C)[C@H](Cl)COC(=O)/C(=N/O)c1ncns1 | 0.0 |

C14H11F3 (±0.7 kcal/mol)

| isomer | relative enthalpy (kcal/mol) |
| --- | --- |
| FC(F)(F)C(c1ccccc1)c1ccccc1 | 0.9 |
| FC(F)(F)c1ccc(Cc2ccccc2)cc1 | 0.0 |

C12H17N3O3S2 (±0.3 kcal/mol)

| isomer | relative enthalpy (kcal/mol) |
| --- | --- |
| CS(=O)(=O)[C@H]1CC[C@@H](Oc2cnncn2)[C@H]2CCS[C@H]21 | 3.7 |
| CS(=O)(=O)[C@H]1CC[C@H](Oc2cnncn2)[C@@H]2CCS[C@H]21 | 1.5 |
| CS(=O)(=O)[C@H]1CC[C@H](Oc2cnncn2)[C@@H]2CCS[C@@H]21 | 0.9 |
| CS(=O)(=O)[C@H]1CC[C@H](Oc2cnncn2)[C@H]2CCS[C@@H]21 | 0.0 |

C4H8O3S (±0.4 kcal/mol)

| isomer | relative enthalpy (kcal/mol) |
| --- | --- |
| CS(=O)(=O)C[C@H]1CO1 | 42.5 |
| C/C=C\OS(C)(=O)=O | 26.3 |
| COCSC(=O)CO | 24.2 |
| CS(=O)(=O)C/C=C\O | 24.2 |
| CS[C@H](O)[C@@H](O)C=O | 20.6 |
| CC(=O)CS(C)(=O)=O | 14.4 |
| CSCC(=O)C(O)O | 12.1 |
| O=C(O)[C@H](S)CCO | 0.0 |